**Computed conformers of C/C=C\C=C/c1ccco1 (isolated molecules, atoms numbered as in the SMILES, hydrogens last, machine-learned potential, ±0.4 kJ/mol)**

{"conformer": "1", "shape": "C2-C3-C4-C5 -180°; C4-C5-C6-C7 180°", "relative_energy_kj_per_mol": 0.00}
{"conformer": "2", "shape": "C2-C3-C4-C5 -172°; C4-C5-C6-C7 23°", "relative_energy_kj_per_mol": 2.90}
{"conformer": "3", "shape": "C2-C3-C4-C5 57°; C4-C5-C6-C7 9°", "relative_energy_kj_per_mol": 12.60}
{"conformer": "4", "shape": "C2-C3-C4-C5 -55°; C4-C5-C6-C7 172°", "relative_energy_kj_per_mol": 15.48}